Reaction energies, computed (gas phase, 298.15 K, ±3 kJ/mol)

reaction: ΔH (kJ/mol), ΔG (kJ/mol), log10 K
NC(=O)CNC(=O)NCCc1ccccc1 + O[N+](=O)[O-] ⇌ NC(=O)CNC(=O)NCCc1ccccc1[N+](=O)[O-] + O: -116.4, -112.6, 19.7
COC1CCC(Cc2ccccc2)CC1 + ClCl ⇌ COC1CCC(Cl)(Cc2ccccc2)CC1 + Cl: -137.8, -132.7, 23.3
CSc1ccc(NC(C)=O)nc1 + ClCl ⇌ CSc1cnc(NC(C)=O)cc1Cl + Cl: -120.2, -116.7, 20.4
c1onc2c1CCN2 + ClCl ⇌ Clc1onc2c1CCN2 + Cl: -112.2, -110.7, 19.4